**Conformers of Br/C=C/OCC1CC1 (computed, gas phase, atoms numbered as in the SMILES, hydrogens last, machine-learned potential, ±0.4 kJ/mol)**

| conformer | shape | ΔE (kJ/mol) |
| --- | --- | --- |
| 1 | C2-C3-O4-C5 -1°; C3-O4-C5-C6 -178°; O4-C5-C6-C7 -152° | 0.0 |
| 2 | C2-C3-O4-C5 0°; C3-O4-C5-C6 -180°; O4-C5-C6-C7 -36° | 3.1 |
| 3 | C2-C3-O4-C5 0°; C3-O4-C5-C6 -78°; O4-C5-C6-C7 -149° | 4.4 |
| 4 | C2-C3-O4-C5 154°; C3-O4-C5-C6 -75°; O4-C5-C6-C7 159° | 7.1 |